Calculated bond dissociation enthalpy by substituent (gas phase, 298.15 K, from a machine-learned potential, ±0.02 eV):

substituent,molecule,product,bond dissociation enthalpy (eV)
bromo,COC(=O)CS(=O)(=O)NCBr,[CH2]C(=O)OC + O=[S](=O)NCBr,3.061
nitro,COC(=O)CS(=O)(=O)NC[N+](=O)[O-],[CH2]C(=O)OC + O=[N+]([O-])CN[S](=O)=O,3.023
hydroxy,COC(=O)CS(=O)(=O)NCO,[CH2]C(=O)OC + O=[S](=O)NCO,3.083
methylthio,COC(=O)CS(=O)(=O)NCSC,[CH2]C(=O)OC + CSCN[S](=O)=O,2.985
aminomethyl,COC(=O)CS(=O)(=O)NCCN,[CH2]C(=O)OC + NCCN[S](=O)=O,2.959
phenyl,COC(=O)CS(=O)(=O)NCc1ccccc1,[CH2]C(=O)OC + O=[S](=O)NCc1ccccc1,3.034
methylsulfonyl,COC(=O)CS(=O)(=O)NCS(C)(=O)=O,[CH2]C(=O)OC + CS(=O)(=O)CN[S](=O)=O,3.083
mercapto,COC(=O)CS(=O)(=O)NCS,[CH2]C(=O)OC + O=[S](=O)NCS,3.046
isopropyl,COC(=O)CS(=O)(=O)NCC(C)C,[CH2]C(=O)OC + CC(C)CN[S](=O)=O,2.974
trifluoromethyl,COC(=O)CS(=O)(=O)NCC(F)(F)F,[CH2]C(=O)OC + O=[S](=O)NCC(F)(F)F,3.009
cyclopropyl,COC(=O)CS(=O)(=O)NCC1CC1,[CH2]C(=O)OC + O=[S](=O)NCC1CC1,2.996
hydroxymethyl,COC(=O)CS(=O)(=O)NCCO,[CH2]C(=O)OC + O=[S](=O)NCCO,2.982
acetoxy,COC(=O)CS(=O)(=O)NCOC(C)=O,[CH2]C(=O)OC + CC(=O)OCN[S](=O)=O,2.919
chloro,COC(=O)CS(=O)(=O)NCCl,[CH2]C(=O)OC + O=[S](=O)NCCl,3.058
acetyl,COC(=O)CS(=O)(=O)NCC(C)=O,[CH2]C(=O)OC + CC(=O)CN[S](=O)=O,2.988
H,CNS(=O)(=O)CC(=O)OC,CN[S](=O)=O + [CH2]C(=O)OC,2.985
carbamoyl,COC(=O)CS(=O)(=O)NCC(N)=O,[CH2]C(=O)OC + NC(=O)CN[S](=O)=O,2.997
benzyl,COC(=O)CS(=O)(=O)NCCc1ccccc1,[CH2]C(=O)OC + O=[S](=O)NCCc1ccccc1,2.951
methyl,CCNS(=O)(=O)CC(=O)OC,CCN[S](=O)=O + [CH2]C(=O)OC,2.977
tert-butyl,COC(=O)CS(=O)(=O)NCC(C)(C)C,[CH2]C(=O)OC + CC(C)(C)CN[S](=O)=O,2.997

substituent,molecule,product,bond dissociation enthalpy (eV)
ethynyl,C#CCSCC,C#CCS[CH]C + [H],4.066
bromo,CCSCBr,C[CH]SCBr + [H],4.079
cyclopropyl,CCSCC1CC1,C[CH]SCC1CC1 + [H],4.040
trifluoromethyl,CCSCC(F)(F)F,C[CH]SCC(F)(F)F + [H],4.062
cyano,CCSCC#N,C[CH]SCC#N + [H],4.089
carboxy,CCSCC(=O)O,C[CH]SCC(=O)O + [H],4.074
dimethylamino,CCSCN(C)C,C[CH]SCN(C)C + [H],3.991
tert-butyl,CCSCC(C)(C)C,C[CH]SCC(C)(C)C + [H],4.005
phenyl,CCSCc1ccccc1,C[CH]SCc1ccccc1 + [H],4.054
H,CCSC,C[CH]SC + [H],4.013
methylthio,CCSCSC,C[CH]SCSC + [H],4.060
methyl,CCSCC,C[CH]SCC + [H],4.003
amino,CCSCN,C[CH]SCN + [H],4.000
acetyl,CCSCC(C)=O,C[CH]SCC(C)=O + [H],4.067
chloro,CCSCCl,C[CH]SCCl + [H],4.079
benzyl,CCSCCc1ccccc1,C[CH]SCCc1ccccc1 + [H],4.019
carbamoyl,CCSCC(N)=O,C[CH]SCC(N)=O + [H],4.064
ethyl,CCCSCC,C[CH]SCCC + [H],4.019
propynyl,CC#CCSCC,CC#CCS[CH]C + [H],4.060
4-nitrophenyl,CCSCc1ccc([N+](=O)[O-])cc1,C[CH]SCc1ccc([N+](=O)[O-])cc1 + [H],4.062

substituent,molecule,product,bond dissociation enthalpy (eV)
cyano,N#CC(=O)CCC(=O)O,[CH2]C(=O)C#N + [CH2]C(=O)O,3.492
methyl,CC(=O)CCC(=O)O,[CH2]C(C)=O + [CH2]C(=O)O,3.561
mercapto,O=C(O)CCC(=O)S,[CH2]C(=O)O + [CH2]C(=O)S,3.562
4-chlorophenyl,O=C(O)CCC(=O)c1ccc(Cl)cc1,[CH2]C(=O)O + [CH2]C(=O)c1ccc(Cl)cc1,3.556
4-(trifluoromethyl)phenyl,O=C(O)CCC(=O)c1ccc(C(F)(F)F)cc1,[CH2]C(=O)O + [CH2]C(=O)c1ccc(C(F)(F)F)cc1,3.550
methylthio,CSC(=O)CCC(=O)O,[CH2]C(=O)SC + [CH2]C(=O)O,3.552
H,O=CCCC(=O)O,[CH2]C=O + [CH2]C(=O)O,3.479
amino,NC(=O)CCC(=O)O,[CH2]C(N)=O + [CH2]C(=O)O,3.653